Enthalpies of homolysis of CCCCc1cccc(C(=O)O)c1 (calculated, isolated molecules, 298.15 K, machine-learned potential, ±2 kJ/mol)

| bond | radicals formed | enthalpy of homolysis (kJ/mol) |
| --- | --- | --- |
| C-C | [CH2]CC + [CH2]c1cccc(C(=O)O)c1 | 325.0 |
| C-H | CCC[CH]c1cccc(C(=O)O)c1 + hydrogen atom ([H]) | 369.3 |
| C-C | ethyl radical ([CH2]C) + [CH2]Cc1cccc(C(=O)O)c1 | 373.4 |
| C-C | methyl radical ([CH3]) + [CH2]CCc1cccc(C(=O)O)c1 | 374.7 |
| C-H | C[CH]CCc1cccc(C(=O)O)c1 + hydrogen atom ([H]) | 413.1 |
| C-H | CC[CH]Cc1cccc(C(=O)O)c1 + hydrogen atom ([H]) | 415.7 |
| C-H | [CH2]CCCc1cccc(C(=O)O)c1 + hydrogen atom ([H]) | 423.4 |
| C-C | [CH2]CCC + O=C(O)c1c[c]ccc1 | 432.4 |
| C-C | CCCCc1c[c]ccc1 + O=[C]O | 447.3 |
| O-H | CCCCc1cccc(C([O])=O)c1 + hydrogen atom ([H]) | 456.9 |
| C-O | CCCCc1cccc([C]=O)c1 + hydroxyl radical ([OH]) | 457.9 |
| C-H | CCCCc1[c]ccc(C(=O)O)c1 + hydrogen atom ([H]) | 471.0 |
| C-H | CCCCc1c[c]cc(C(=O)O)c1 + hydrogen atom ([H]) | 472.0 |
| C-H | CCCCc1[c]c(C(=O)O)ccc1 + hydrogen atom ([H]) | 475.2 |
| C-H | CCCCc1cc[c]c(C(=O)O)c1 + hydrogen atom ([H]) | 477.2 |